**Bond lengths and angles, calculated (isolated molecules, atoms numbered as in the SMILES, hydrogens last)**

O=C/C=N\O:

{"bond": "O1=C2", "length_angstrom": 1.211}
{"bond": "C2-C3", "length_angstrom": 1.482}
{"bond": "C3=N4", "length_angstrom": 1.281}
{"bond": "N4-O5", "length_angstrom": 1.390}

{"angle": "O1-C2-C3", "value_degrees": 120.5}
{"angle": "C2-C3-N4", "value_degrees": 126.7}
{"angle": "C3-N4-O5", "value_degrees": 112.3}

COC(=O)c1ccc(Cc2nc(NN)no2)c(SC)c1:

{"bond": "C1-O2", "length_angstrom": 1.431}
{"bond": "O2-C3", "length_angstrom": 1.341}
{"bond": "C3=O4", "length_angstrom": 1.207}
{"bond": "C3-C5", "length_angstrom": 1.486}
{"bond": "C5:C6", "length_angstrom": 1.389}
{"bond": "C6:C7", "length_angstrom": 1.390}
{"bond": "C7:C8", "length_angstrom": 1.389}
{"bond": "C8-C9", "length_angstrom": 1.511}
{"bond": "C9-C10", "length_angstrom": 1.483}
{"bond": "C10:N11", "length_angstrom": 1.295}
{"bond": "N11:C12", "length_angstrom": 1.376}
{"bond": "C12-N13", "length_angstrom": 1.364}
{"bond": "N13-N14", "length_angstrom": 1.410}
{"bond": "C12:N15", "length_angstrom": 1.310}
{"bond": "N15:O16", "length_angstrom": 1.415}
{"bond": "C8:C17", "length_angstrom": 1.409}
{"bond": "C17-S18", "length_angstrom": 1.759}
{"bond": "S18-C19", "length_angstrom": 1.795}
{"bond": "C17:C20", "length_angstrom": 1.390}
{"bond": "C20:C5", "length_angstrom": 1.393}
{"bond": "O16:C10", "length_angstrom": 1.332}

{"angle": "C1-O2-C3", "value_degrees": 114.3}
{"angle": "O2-C3-O4", "value_degrees": 123.3}
{"angle": "O2-C3-C5", "value_degrees": 112.5}
{"angle": "O4-C3-C5", "value_degrees": 124.2}
{"angle": "C3-C5-C6", "value_degrees": 122.4}
{"angle": "C3-C5-C20", "value_degrees": 117.2}
{"angle": "C6-C5-C20", "value_degrees": 120.3}
{"angle": "C5-C6-C7", "value_degrees": 119.2}
{"angle": "C6-C7-C8", "value_degrees": 121.3}
{"angle": "C7-C8-C9", "value_degrees": 122.1}
{"angle": "C7-C8-C17", "value_degrees": 119.2}
{"angle": "C9-C8-C17", "value_degrees": 118.7}
{"angle": "C8-C9-C10", "value_degrees": 113.7}
{"angle": "C9-C10-N11", "value_degrees": 127.9}

O=S(=O)([C@@H]1CCc2ccccc2C1)[C@@H]1CCCCN1:

{"bond": "O1=S2", "length_angstrom": 1.437}
{"bond": "S2=O3", "length_angstrom": 1.440}
{"bond": "S2-C4", "length_angstrom": 1.785}
{"bond": "C4-C5", "length_angstrom": 1.526}
{"bond": "C5-C6", "length_angstrom": 1.522}
{"bond": "C6-C7", "length_angstrom": 1.509}
{"bond": "C7:C8", "length_angstrom": 1.398}
{"bond": "C8:C9", "length_angstrom": 1.386}
{"bond": "C9:C10", "length_angstrom": 1.393}
{"bond": "C10:C11", "length_angstrom": 1.386}
{"bond": "C11:C12", "length_angstrom": 1.397}
{"bond": "C12-C13", "length_angstrom": 1.512}
{"bond": "S2-C14", "length_angstrom": 1.791}
{"bond": "C14-C15", "length_angstrom": 1.527}
{"bond": "C15-C16", "length_angstrom": 1.527}
{"bond": "C16-C17", "length_angstrom": 1.526}
{"bond": "C17-C18", "length_angstrom": 1.525}
{"bond": "C18-N19", "length_angstrom": 1.465}
{"bond": "C13-C4", "length_angstrom": 1.521}
{"bond": "N19-C14", "length_angstrom": 1.452}
{"bond": "C12:C7", "length_angstrom": 1.397}

{"angle": "O1-S2-O3", "value_degrees": 119.7}
{"angle": "O1-S2-C4", "value_degrees": 108.9}
{"angle": "O1-S2-C14", "value_degrees": 107.6}
{"angle": "O3-S2-C4", "value_degrees": 107.5}
{"angle": "O3-S2-C14", "value_degrees": 106.9}
{"angle": "C4-S2-C14", "value_degrees": 105.4}
{"angle": "S2-C4-C5", "value_degrees": 107.8}
{"angle": "S2-C4-C13", "value_degrees": 112.0}
{"angle": "C5-C4-C13", "value_degrees": 110.6}
{"angle": "C4-C5-C6", "value_degrees": 108.8}
{"angle": "C5-C6-C7", "value_degrees": 112.9}
{"angle": "C6-C7-C8", "value_degrees": 119.5}
{"angle": "C6-C7-C12", "value_degrees": 121.5}
{"angle": "C8-C7-C12", "value_degrees": 119.0}